**Proton affinities, computed (gas phase, 298.15 K, ±2 kJ/mol)**

**O=C(NCCO)c1ccccc1**

| ion formed | atom | proton affinity (kJ/mol) |
| --- | --- | --- |
| OCCNC(=[OH+])c1ccccc1 | O | 938.4 |

**O=C(NCCc1ccccc1)c1ccccc1**

| ion formed | atom | proton affinity (kJ/mol) |
| --- | --- | --- |
| [OH+]=C(NCCc1ccccc1)c1ccccc1 | O | 926.9 |